Computed tautomers (gas phase, 298.15 K, from a machine-learned potential, ±3 kJ/mol)

{"tautomer_a": "CC(c1ncno1)C1CC(Cl)(Cl)CC1CO", "tautomer_b": "CC(=C1N=CNO1)C1CC(Cl)(Cl)CC1CO", "delta_h_a_to_b_kj_per_mol": 132.0, "delta_g_a_to_b_kj_per_mol": 127.0}
{"tautomer_a": "CC(c1ncno1)C1CC(Cl)(Cl)CC1CO", "tautomer_b": "CC(=C1NC=NO1)C1CC(Cl)(Cl)CC1CO", "delta_h_a_to_b_kj_per_mol": 91.9, "delta_g_a_to_b_kj_per_mol": 89.3}
{"tautomer_a": "CC1(C(=O)C2CCCCCS2)CNCS1", "tautomer_b": "CC1(C(O)=C2CCCCCS2)CNCS1", "delta_h_a_to_b_kj_per_mol": 41.8, "delta_g_a_to_b_kj_per_mol": 43.0}
{"tautomer_a": "CC1(C(F)(F)NNCCO)CCC1C(N)=O", "tautomer_b": "CC1(C(F)(F)NNCCO)CCC1=C(N)O", "delta_h_a_to_b_kj_per_mol": 88.2, "delta_g_a_to_b_kj_per_mol": 90.1}
{"tautomer_a": "CC1(C(F)(F)NNCCO)CCC1C(N)=O", "tautomer_b": "CC1(C(F)(F)NNCCO)CCC1C(=N)O", "delta_h_a_to_b_kj_per_mol": 57.4, "delta_g_a_to_b_kj_per_mol": 60.4}
{"tautomer_a": "CC1(C(N)=O)CCCC2CC21N", "tautomer_b": "CC1(C(=N)O)CCCC2CC21N", "delta_h_a_to_b_kj_per_mol": 46.5, "delta_g_a_to_b_kj_per_mol": 48.7}
{"tautomer_a": "CC1(C(N)=O)CCSC1", "tautomer_b": "CC1(C(=N)O)CCSC1", "delta_h_a_to_b_kj_per_mol": 54.3, "delta_g_a_to_b_kj_per_mol": 53.6}
{"tautomer_a": "CC1(C(N)=O)CNC(F)(Cl)C1", "tautomer_b": "CC1(C(=N)O)CNC(F)(Cl)C1", "delta_h_a_to_b_kj_per_mol": 53.6, "delta_g_a_to_b_kj_per_mol": 56.2}
{"tautomer_a": "CC1(C=NO)SC1CN", "tautomer_b": "CC1(CN=O)SC1CN", "delta_h_a_to_b_kj_per_mol": 69.1, "delta_g_a_to_b_kj_per_mol": 67.3}